## Computed electron affinities of radicals (gas phase, 298.15 K, from a machine-learned potential, ±2 kJ/mol)

| radical | anion | electron affinity (kJ/mol) |
| --- | --- | --- |
| C=C[C](OC(C)=N)C(C)=O | C=C[C-](OC(C)=N)C(C)=O | 200.5 |
| [CH2]C(=O)C(C=C)OC(C)=N | C=CC(OC(C)=N)C([CH2-])=O | 200.2 |
| [CH2]C(=O)Nc1cc2ccccc2[nH]1 | [CH2-]C(=O)Nc1cc2ccccc2[nH]1 | 226.1 |
| CC(=O)[N]c1cc2ccccc2[nH]1 | CC(=O)[N-]c1cc2ccccc2[nH]1 | 252.4 |
| CC(=O)NC1=Cc2ccccc2[N]1 | CC(=O)Nc1cc2ccccc2[n-]1 | 252.2 |
| CCCCC(C)C[O] | CCCCC(C)C[O-] | 183.7 |
| [C]#Cc1cccnc1C#C | [C-]#Cc1cccnc1C#C | 335.9 |
| [C]#Cc1ncccc1C#C | [C-]#Cc1ncccc1C#C | 333.5 |
| C1CC2CCSC2C[N]1 | C1CC2CCSC2C[N-]1 | 106.4 |
| N#C[CH]CC(=O)ON=CB(O)O | N#C[CH-]CC(=O)ON=CB(O)O | 230.4 |
| N#CC[CH]C(=O)ON=CB(O)O | N#CC[CH-]C(=O)ON=CB(O)O | 258.2 |
| N#CCCC(=O)ON=CB([O])O | N#CCCC(=O)ON=CB([O-])O | 375.0 |
| [NH]CCc1c[nH]cn1 | [NH-]CCc1c[nH]cn1 | 82.7 |
| NCCC1=C[N]C=N1 | NCCc1c[n-]cn1 | 255.6 |
| CSC1=Cc2cccc(C)c2[N]1 | CSc1cc2cccc(C)c2[n-]1 | 250.7 |
| [C]#Cn1nc(SC)c(C=Cn2cccn2)c1B(O)O | [C-]#Cn1nc(SC)c(C=Cn2cccn2)c1B(O)O | 352.5 |
| C#Cn1nc(SC)c(C=Cn2cccn2)c1B([O])O | C#Cn1nc(SC)c(C=Cn2cccn2)c1B([O-])O | 358.2 |
| [O]N=CC1CCCC1 | [O-]N=CC1CCCC1 | 143.0 |